**Computed geometry and vibrations (isolated molecules, Å, at the energy minimum)**

C=CO[C@H](C=C)/C=C\CC, C9H14O:

24
C9H14O
H 3.318 -2.315 -0.402
C 0.733 1.761 -0.404
C 2.347 -1.896 -0.189
H -1.026 2.810 0.303
H -0.175 1.064 -2.274
C -0.290 -1.066 0.480
C -0.097 3.031 -0.220
H 0.982 1.345 0.572
C -0.418 -0.451 -0.881
H 0.451 3.775 0.357
H -1.578 -1.710 2.122
H -3.477 -0.263 1.662
H 2.239 -0.824 -0.206
H 1.485 -3.811 0.036
H 1.677 2.021 -0.889
H -0.351 3.470 -1.184
H -0.942 -1.071 -1.599
H -2.614 0.427 0.177
C -1.566 -1.037 1.274
O 0.056 -2.452 0.370
C 1.343 -2.740 0.058
C -2.608 -0.248 1.022
H 0.492 -0.573 1.064
C 0.019 0.754 -1.251

Harmonic vibrations (cm^-1): 26, 41, 83, 107, 149, 169, 193, 233, 271, 290, 378, 396, 460, 544, 587, 626, 666, 708, 768, 803, 830, 881, 952, 956, 974, 990, 1002, 1013, 1018, 1042, 1048, 1099, 1126, 1186, 1233, 1267, 1299, 1315, 1330, 1337, 1359, 1367, 1412, 1441, 1447, 1452, 1493, 1507, 1514, 1676, 1692, 1715, 3028, 3034, 3038, 3088, 3117, 3121, 3136, 3151, 3168, 3170, 3180, 3204, 3245, 3276
Zero-point energy: 547 kJ/mol
Entropy at 298.15 K (vibrations below 60 cm^-1 counted as 60): 444.0 J/(mol K)
Rotational constants (GHz): 1.595, 0.962, 0.670

O=C(O)N(F)CCl, C2H3ClFNO2:

10
C2H3ClFNO2
H 1.325 1.151 -1.493
O 0.156 -1.582 0.854
H -2.083 -1.319 1.339
C 1.136 0.578 -0.596
O -1.891 -0.643 0.679
N -0.201 0.086 -0.642
F -1.083 1.148 -0.815
H 1.789 -0.283 -0.516
Cl 1.457 1.644 0.805
C -0.602 -0.778 0.386

Harmonic vibrations (cm^-1): 82, 93, 174, 289, 373, 466, 557, 569, 584, 728, 781, 799, 922, 1080, 1173, 1224, 1311, 1332, 1456, 1468, 1826, 3137, 3214, 3796
Zero-point energy: 164 kJ/mol
Entropy at 298.15 K (vibrations below 60 cm^-1 counted as 60): 352.8 J/(mol K)
Rotational constants (GHz): 3.371, 1.636, 1.356